**Calculated geometry and vibrations (gas phase, Å, at the energy minimum)**

c1ccc2c(c1)CNCO2, C8H9NO:

19
c1ccc2c(c1)CNCO2
C 0.647 -2.430 0.514
C 1.525 -2.084 -0.512
C 1.486 -0.815 -1.066
C 0.568 0.121 -0.593
C -0.328 -0.211 0.424
C -0.270 -1.494 0.969
C -1.343 0.806 0.881
N -1.477 1.911 -0.065
C -0.190 2.347 -0.496
O 0.573 1.348 -1.190
H 0.673 -3.420 0.945
H 2.240 -2.806 -0.881
H 2.157 -0.525 -1.863
H -0.968 -1.758 1.754
H -2.317 0.336 1.014
H -1.055 1.223 1.849
H -2.023 1.621 -0.867
H -0.276 3.168 -1.200
H 0.379 2.663 0.381

Harmonic vibrations (cm^-1): 97, 160, 276, 348, 360, 439, 469, 512, 542, 589, 676, 725, 749, 767, 809, 865, 869, 947, 972, 991, 997, 1017, 1056, 1122, 1154, 1166, 1168, 1227, 1257, 1267, 1295, 1324, 1356, 1375, 1422, 1491, 1492, 1501, 1516, 1532, 1632, 1660, 3032, 3043, 3095, 3148, 3166, 3188, 3203, 3211, 3530
Zero-point energy: 417.5 kJ/mol
Entropy at 298.15 K (vibrations below 60 cm^-1 counted as 60): 357.7 J/(mol K)
Rotational constants (GHz): 2.945, 1.194, 0.873

c1ccc2c(c1)CO[C@@H]1NCN[C@@H]21, C10H12N2O:

25
c1ccc2c(c1)CO[C@@H]1NCN[C@@H]21
C -2.423 -0.462 2.276
C -1.159 -0.571 2.848
C -0.029 -0.521 2.042
C -0.158 -0.353 0.666
C -1.427 -0.232 0.085
C -2.553 -0.291 0.903
C -1.619 0.019 -1.403
O -0.437 -0.054 -2.196
C 0.612 0.533 -1.484
N 1.844 0.638 -2.239
C 2.894 0.592 -1.187
N 2.269 0.237 0.115
C 0.987 -0.320 -0.290
H -3.305 -0.508 2.898
H -1.057 -0.699 3.917
H 0.960 -0.613 2.470
H -3.539 -0.196 0.465
H -2.307 -0.714 -1.820
H -2.066 1.012 -1.527
H 0.315 1.534 -1.134
H 1.909 -0.196 -2.812
H 3.641 -0.152 -1.459
H 3.385 1.557 -1.090
H 2.096 1.092 0.633
H 1.164 -1.330 -0.678

Harmonic vibrations (cm^-1): 87, 94, 146, 210, 221, 254, 357, 410, 423, 445, 481, 518, 568, 649, 679, 705, 724, 758, 803, 837, 851, 886, 922, 965, 990, 1002, 1003, 1016, 1041, 1051, 1079, 1095, 1119, 1161, 1171, 1179, 1182, 1224, 1242, 1264, 1276, 1290, 1304, 1325, 1347, 1381, 1382, 1392, 1409, 1454, 1470, 1491, 1503, 1528, 1533, 1623, 1658, 2946, 2996, 3001, 3065, 3104, 3112, 3165, 3183, 3194, 3207, 3496, 3512
Zero-point energy: 557.2 kJ/mol
Entropy at 298.15 K (vibrations below 60 cm^-1 counted as 60): 407.0 J/(mol K)
Rotational constants (GHz): 1.685, 0.654, 0.485